Calculated isomers (isolated molecules, 298.15 K)

C10H8F2N2 (±3 kJ/mol):

{"isomer": "FC(F)C#Cc1cc2c(nn1)CCC2", "delta_h_relative_to_the_lowest_isomer_listed_kj_per_mol": 257}
{"isomer": "C#C[C@@H]1Cc2ncc(C(F)F)nc2C1", "delta_h_relative_to_the_lowest_isomer_listed_kj_per_mol": 167}
{"isomer": "N#Cc1ccc(N2C[C@@H]2C(F)F)cc1", "delta_h_relative_to_the_lowest_isomer_listed_kj_per_mol": 112}
{"isomer": "N#Cc1ccc([C@@H]2N[C@H]2C(F)F)cc1", "delta_h_relative_to_the_lowest_isomer_listed_kj_per_mol": 97}
{"isomer": "N#Cc1ccc(CC(=N)C(F)F)cc1", "delta_h_relative_to_the_lowest_isomer_listed_kj_per_mol": 33}
{"isomer": "FC(F)c1ccc(-c2ccncc2)[nH]1", "delta_h_relative_to_the_lowest_isomer_listed_kj_per_mol": 0}

C7H14O3Si (±0.9 kJ/mol):

{"isomer": "C[Si](C)(C)[C@@H](O)/C=C\\C(=O)O", "delta_h_relative_to_the_lowest_isomer_listed_kj_per_mol": 6}
{"isomer": "C[Si](C)(C)[C@@H](O)/C=C/C(=O)O", "delta_h_relative_to_the_lowest_isomer_listed_kj_per_mol": 0}

C3H10O2Si (±1.2 kJ/mol):

{"isomer": "C[C@@H](O)[C@H](O)[SiH3]", "delta_h_relative_to_the_lowest_isomer_listed_kj_per_mol": 136}
{"isomer": "OC[C@@H](O)C[SiH3]", "delta_h_relative_to_the_lowest_isomer_listed_kj_per_mol": 124}
{"isomer": "OCCCO[SiH3]", "delta_h_relative_to_the_lowest_isomer_listed_kj_per_mol": 47}
{"isomer": "CCO[SiH2]CO", "delta_h_relative_to_the_lowest_isomer_listed_kj_per_mol": 35}
{"isomer": "CO[SiH2]CCO", "delta_h_relative_to_the_lowest_isomer_listed_kj_per_mol": 25}
{"isomer": "COCC[SiH2]O", "delta_h_relative_to_the_lowest_isomer_listed_kj_per_mol": 0}

C8H9BO2S (±2 kJ/mol):

{"isomer": "C=C(/C=C/c1cccs1)B(O)O", "delta_h_relative_to_the_lowest_isomer_listed_kj_per_mol": 127}
{"isomer": "OB(O)/C=C/C=C/c1cccs1", "delta_h_relative_to_the_lowest_isomer_listed_kj_per_mol": 114}
{"isomer": "OB(O)CC(=S)c1ccccc1", "delta_h_relative_to_the_lowest_isomer_listed_kj_per_mol": 46}
{"isomer": "OB(O)[C@@H]1CSc2ccccc21", "delta_h_relative_to_the_lowest_isomer_listed_kj_per_mol": 0}

C12H16N2 (±1 kJ/mol):

{"isomer": "C=CCC/C(=N/C)c1ccc(N)cc1", "delta_h_relative_to_the_lowest_isomer_listed_kj_per_mol": 1}
{"isomer": "C=CCC/C(=N\\C)c1ccc(N)cc1", "delta_h_relative_to_the_lowest_isomer_listed_kj_per_mol": 0}

C7H7F3O2 (±2 kJ/mol):

{"isomer": "C=C(CO/C=C/C=O)C(F)(F)F", "delta_h_relative_to_the_lowest_isomer_listed_kj_per_mol": 104}
{"isomer": "O=C/C(=C/OC(F)(F)F)C1CC1", "delta_h_relative_to_the_lowest_isomer_listed_kj_per_mol": 100}
{"isomer": "C#CC[C@@H](OC(C)=O)C(F)(F)F", "delta_h_relative_to_the_lowest_isomer_listed_kj_per_mol": 71}
{"isomer": "O=C(O)/C=C(\\C1CC1)C(F)(F)F", "delta_h_relative_to_the_lowest_isomer_listed_kj_per_mol": 26}
{"isomer": "O=C(O)[C@@H]1C[C@@H]1/C=C/C(F)(F)F", "delta_h_relative_to_the_lowest_isomer_listed_kj_per_mol": 0}